Computed enthalpies of isomers (isolated molecules, 298.15 K, from a machine-learned potential, ±0.3 kcal/mol):

C7H10O2:

isomer: relative enthalpy (kcal/mol)
C=C[C@H](C)O/C=C/C=O: 0.0
C=C[C@H](C)O/C=C\C=O: 2.4

C12H18F2N4O4S:

COC(=O)[C@H]1CCCC[C@]1(Cc1n[nH]nc1S(N)(=O)=O)C(F)F: 0.0
COC(=O)[C@H]1CCCC[C@@]1(Cc1n[nH]nc1S(N)(=O)=O)C(F)F: 1.4

C12H16F3N5O3Si:

C[Si](C)(C)[C@@H]1C[C@](N)(N(C#N)C(=O)c2onnc2OC(F)(F)F)C1: 0.0
C[Si](C)(C)[C@@H]1C[C@@](N)(N(C#N)C(=O)c2onnc2OC(F)(F)F)C1: 1.4

C17H20N3O2P:

OCC[P@](C/N=C/[C@@H]1Cc2cnccc2[C@@H]1O)c1ccccn1: 0.0
OCC[P@](C/N=C/[C@@H]1Cc2cnccc2[C@H]1O)c1ccccn1: 0.1
OCC[P@](C/N=C/[C@H]1Cc2cnccc2[C@@H]1O)c1ccccn1: 0.9
OCC[P@](C/N=C\[C@H]1Cc2cnccc2[C@@H]1O)c1ccccn1: 3.8

C13H16O2:

C=C(C)CO/C=C\c1ccc(OC)cc1: 0.0
C=C(C)CO/C=C/c1ccc(OC)cc1: 0.7

C17H20N2O5:

COC(=O)/C(=C/C#N)c1cc(C[C@H](O)[C@@H]2NCCO2)ccc1OC: 0.0
COC(=O)/C(=C/C#N)c1cc(C[C@H](O)[C@H]2NCCO2)ccc1OC: 0.3
COC(=O)/C(=C\C#N)c1cc(C[C@H](O)[C@H]2NCCO2)ccc1OC: 0.9
COC(=O)/C(=C\C#N)c1cc(C[C@H](O)[C@@H]2NCCO2)ccc1OC: 3.2

C9H13NSSi:

C=C[C@H](N/C=C/[SiH3])c1cccs1: 0.0
C=C[C@H](N/C=C\[SiH3])c1cccs1: 1.4

C16H29OP:

CP(C)[C@H]1CCC[C@H]2CC[C@@H]3CCO[C@H]3CC[C@H]21: 0.0
CP(C)[C@H]1CCC[C@H]2CC[C@H]3CCO[C@@H]3CC[C@@H]21: 1.3
CP(C)[C@H]1CCC[C@H]2CC[C@@H]3CCO[C@@H]3CC[C@H]21: 1.9
CP(C)[C@H]1CCC[C@H]2CC[C@H]3CCO[C@H]3CC[C@H]21: 3.8